**Reaction enthalpies from bond strengths, computed (gas phase, 298.15 K, bond dissociation enthalpies in kJ/mol, ±2 kJ/mol)**

C=CC(C)Cc1ccccc1 + ClCl (chlorine) -> ClCc1ccccc1 (chloromethylbenzene) + C=CC(C)Cl; broken C-C in C=CC(C)Cc1ccccc1 259.0, Cl-Cl in ClCl (chlorine) 242.0; formed C-Cl in ClCc1ccccc1 (chloromethylbenzene) 299.6, C-Cl in C=CC(C)Cl 293.1; ΔH 501.0 - 592.7 = -91.7 kJ/mol

C=CCC(C)C(C)(C)C + ClCl (chlorine) -> C=CCC(Cl)C(C)(C)C + CCl (chloromethane); broken C-C in C=CCC(C)C(C)(C)C 364.8, Cl-Cl in ClCl (chlorine) 242.0; formed C-Cl in C=CCC(Cl)C(C)(C)C 357.3, C-Cl in CCl (chloromethane) 349.7; ΔH 606.8 - 707.0 = -100.2 kJ/mol